**Calculated proton affinities (isolated molecules, 298.15 K, ±3 kJ/mol)**

**C#CN1CNCC(C#Cc2ccccc2)C1**

ion formed: atom, proton affinity (kJ/mol)
- C#CN1C[NH2+]CC(C#Cc2ccccc2)C1: N, 938
- C#C[NH+]1CNCC(C#Cc2ccccc2)C1: N, 900

**O=C(Nc1ncsn1)c1ccc2c(c1)CCNC2**

- [OH+]=C(Nc1ncsn1)c1ccc2c(c1)CCNC2: O, 950
- O=C(Nc1ncsn1)c1ccc2c(c1)CC[NH2+]C2: N, 941
- O=C(Nc1ncs[nH+]1)c1ccc2c(c1)CCNC2: N, 940
- O=C(Nc1nsc[nH+]1)c1ccc2c(c1)CCNC2: N, 940